Relaxed molecules, calculated positions (Å). Atoms in the order of the SMILES, hydrogens last

## CC(C)[C@@H]1O[C@H]1N(C)C

atom x y z
C1 -0.376 2.597 -0.173
C2 -0.681 1.606 0.941
C3 -2.180 1.352 1.062
C4 0.031 0.285 0.780
O5 1.428 0.309 0.445
C6 0.473 -0.250 -0.502
N7 0.531 -1.619 -0.832
C8 1.633 -1.886 -1.745
C9 0.541 -2.539 0.293
H10 -0.842 2.286 -1.109
H11 0.697 2.689 -0.332
H12 -0.773 3.578 0.082
H13 -0.322 2.030 1.884
H14 -2.406 0.676 1.888
H15 -2.564 0.906 0.145
H16 -2.715 2.285 1.234
H17 -0.200 -0.428 1.566
H18 0.371 0.372 -1.382
H19 1.585 -1.193 -2.583
H20 2.611 -1.777 -1.260
H21 1.545 -2.900 -2.131
H22 0.617 -3.553 -0.094
H23 1.383 -2.364 0.973
H24 -0.390 -2.462 0.849

## C[C@@H]1C(=O)OC[C@H]1F

Double bond: C3=O4

atom x y z
C1 -0.318 1.635 -0.364
C2 0.630 0.464 -0.117
C3 0.541 -0.513 -1.278
O4 1.000 -0.394 -2.373
O5 -0.206 -1.588 -0.912
C6 -0.665 -1.444 0.437
C7 0.222 -0.386 1.067
F8 1.345 -1.001 1.602
H9 -0.254 2.353 0.451
H10 -1.351 1.298 -0.443
H11 -0.056 2.135 -1.294
H12 1.655 0.812 -0.012
H13 -0.567 -2.400 0.940
H14 -1.710 -1.134 0.426
H15 -0.265 0.164 1.869

## C[Si](C)(C)/C=N\CS(C)(=O)=O

Double bonds: C5=N6, S8=O10, S8=O11

atom x y z
C1 -0.917 0.193 2.011
Si2 -1.538 0.103 0.256
C3 -1.918 -1.657 -0.222
C4 -3.065 1.168 0.082
C5 -0.382 0.752 -1.116
N6 0.842 1.119 -1.211
C7 1.659 1.078 -0.020
S8 2.472 -0.510 0.128
C9 3.350 -0.674 -1.390
O10 1.448 -1.517 0.166
O11 3.412 -0.407 1.206
H12 -0.671 1.211 2.318
H13 -1.713 -0.158 2.670
H14 -0.049 -0.446 2.169
H15 -1.023 -2.271 -0.126
H16 -2.276 -1.723 -1.250
H17 -2.693 -2.065 0.428
H18 -3.446 1.154 -0.940
H19 -3.858 0.806 0.737
H20 -2.859 2.205 0.349
H21 -0.903 0.792 -2.081
H22 1.125 1.175 0.927
H23 2.449 1.825 -0.075
H24 3.796 -1.665 -1.371
H25 4.118 0.093 -1.439
H26 2.642 -0.580 -2.209

## C=C[C@@H](CN)N/C=C/S

Double bonds: C1=C2, C7=C8

atom x y z
C1 -1.237 0.071 2.197
C2 -1.248 0.164 0.870
C3 -0.246 -0.504 -0.028
C4 -0.885 -1.745 -0.653
N5 0.011 -2.336 -1.643
N6 0.178 0.366 -1.103
C7 1.068 1.391 -0.864
C8 1.442 1.873 0.334
S9 2.655 3.147 0.424
H10 -2.007 0.532 2.800
H11 -0.451 -0.463 2.716
H12 -2.030 0.715 0.360
H13 0.618 -0.818 0.578
H14 -1.798 -1.439 -1.167
H15 -1.171 -2.421 0.157
H16 0.795 -2.786 -1.188
H17 -0.467 -3.045 -2.181
H18 0.364 -0.155 -1.947
H19 1.475 1.842 -1.760
H20 1.065 1.468 1.261
H21 1.865 4.147 0.838

## C=CCC(=O)OC(=O)CCOC

Double bonds: C1=C2, C4=O5, C7=O8

atom x y z
C1 3.172 2.514 1.175
C2 2.150 2.904 0.418
C3 1.154 1.950 -0.160
C4 -0.263 2.323 0.164
O5 -0.653 3.328 0.661
O6 -1.203 1.381 -0.316
C7 -1.290 0.221 0.381
O8 -0.651 0.004 1.374
C9 -2.300 -0.715 -0.225
C10 -1.787 -2.135 -0.182
O11 -0.667 -2.201 -1.036
C12 -0.033 -3.458 -0.963
H13 3.323 1.472 1.424
H14 3.880 3.228 1.569
H15 2.004 3.953 0.196
H16 1.214 1.928 -1.253
H17 1.328 0.932 0.186
H18 -3.214 -0.632 0.365
H19 -2.520 -0.414 -1.245
H20 -2.564 -2.831 -0.518
H21 -1.501 -2.398 0.841
H22 -0.719 -4.262 -1.247
H23 0.802 -3.441 -1.655
H24 0.337 -3.652 0.047

## O/C=C(/O)CO

Double bond: C2=C3

atom x y z
O1 -0.154 -1.896 0.771
C2 -0.106 -0.598 1.194
C3 0.121 0.464 0.416
O4 0.208 1.755 0.893
C5 0.329 0.420 -1.068
O6 -0.357 -0.666 -1.688
H7 -0.152 -1.883 -0.196
H8 -0.259 -0.499 2.260
H9 0.269 1.731 1.850
H10 1.382 0.277 -1.308
H11 0.019 1.377 -1.490
H12 -1.298 -0.483 -1.637